Calculated bond dissociation enthalpy by substituent (gas phase, 298.15 K, ±0.6 kcal/mol)

| substituent | molecule | product | bond dissociation enthalpy (kcal/mol) |
| --- | --- | --- | --- |
| H | CCCCCC(=O)OC | [CH2]C + [CH2]CCC(=O)OC | 88.8 |
| benzyl | COC(=O)CCCCCCc1ccccc1 | [CH2]CCC(=O)OC + [CH2]CCc1ccccc1 | 89.3 |
| cyclopropyl | COC(=O)CCCCCC1CC1 | [CH2]CCC(=O)OC + [CH2]CC1CC1 | 89.4 |
| acetyl | COC(=O)CCCCCC(C)=O | [CH2]CCC(=O)OC + [CH2]CC(C)=O | 89.7 |
| methoxy | COCCCCCC(=O)OC | [CH2]COC + [CH2]CCC(=O)OC | 89.9 |
| phenyl | COC(=O)CCCCCc1ccccc1 | [CH2]CCC(=O)OC + [CH2]Cc1ccccc1 | 90.7 |
| cyano | COC(=O)CCCCCC#N | [CH2]CCC(=O)OC + [CH2]CC#N | 91.0 |
| acetamido | COC(=O)CCCCCNC(C)=O | [CH2]CCC(=O)OC + [CH2]CNC(C)=O | 93.2 |